**Geometry, computed (gas phase, Å, at the energy minimum)**

28
C13H13NS
H 2.60 2.09 0.18
H 1.82 0.71 1.84
C 0.87 -1.02 1.02
C -3.39 1.08 -0.66
C 0.27 -1.97 1.84
C 0.30 3.08 -1.86
H -0.24 -1.64 2.74
H 0.20 3.76 -2.70
C 1.55 -2.80 -0.47
C 1.62 2.15 -0.28
H 1.97 -0.73 -0.80
N 1.50 3.00 -1.31
H -3.29 0.85 -1.72
H -4.24 0.54 -0.26
C 1.51 -1.45 -0.15
C 0.31 -3.32 1.52
H 0.10 0.60 2.17
C -0.81 2.35 -1.44
C 0.95 -3.74 0.36
H 2.05 -3.12 -1.38
H -1.75 2.48 -1.95
S -1.97 0.49 0.27
H -0.17 -4.04 2.17
H 0.97 -4.79 0.10
C 0.85 0.44 1.40
C -0.67 1.47 -0.37
H -3.53 2.15 -0.51
C 0.60 1.37 0.24
SMILES: CSc1ccncc1Cc1ccccc1

22
C9H10O2S
H -2.57 -0.48 -3.45
H -2.58 -0.08 0.87
C -1.53 0.12 1.05
H 4.76 0.78 0.52
C -0.61 -0.06 0.03
H -1.80 0.71 3.09
H 3.57 -0.44 0.05
H 3.38 1.26 -0.47
H -2.21 -2.15 -2.98
O -0.24 -0.66 -2.25
H -3.81 -1.45 -2.60
C -1.09 0.57 2.29
C 3.71 0.60 0.33
H 0.59 1.16 3.48
O -2.32 -0.79 -1.41
C 0.26 0.82 2.51
C 1.19 0.63 1.48
S 2.87 0.98 1.87
H 1.42 0.04 -0.59
C 0.75 0.20 0.23
C -2.75 -1.25 -2.70
C -1.01 -0.53 -1.33
SMILES: COC(=O)c1cccc(SC)c1

40
C13H16N4O5S2
H 3.41 -1.42 -0.95
H 3.85 0.75 -3.14
H -2.69 -2.59 -1.75
N -1.04 -2.49 2.46
S 0.67 -1.90 -2.07
S -2.95 -0.11 -0.82
O 1.25 1.51 0.94
C -0.31 -1.73 3.24
N -2.90 0.21 0.80
C 0.96 -0.25 -1.57
H -1.14 2.16 -1.00
C 2.87 0.28 -3.09
H 2.99 -0.76 -3.43
C -2.03 -0.50 1.66
N -1.30 0.27 2.47
O -1.78 -2.85 -1.98
O 0.59 -2.31 4.06
H -2.54 -2.50 1.02
C -1.01 -1.78 -1.75
N -0.34 1.65 -0.68
C -0.20 0.33 -1.18
C 3.29 -0.37 -0.69
H 0.16 0.27 3.93
H 4.28 0.09 -0.73
O -3.74 -1.30 -1.02
H -0.74 3.24 1.84
O -3.35 1.13 -1.40
C -0.44 -0.34 3.27
H 2.25 1.37 -1.35
C -1.92 -1.88 1.66
H 2.20 0.78 -3.78
H -0.79 3.97 0.22
C 0.33 2.12 0.42
H -2.86 1.20 0.96
H 0.54 -3.26 3.89
C 2.34 0.33 -1.66
H 0.69 4.06 1.21
C -0.17 3.44 0.94
C -1.35 -0.54 -1.28
H 2.92 -0.30 0.33
SMILES: CC(=O)Nc1c(C(C)C)sc(O)c1S(=O)(=O)Nc1cnc(O)cn1